Computed isomers of C14H11BrO2 (gas phase, 298.15 K, ±0.03 eV):

isomer: enthalpy above the lowest of these (eV)
CC(=O)Oc1cc(Br)cc(-c2ccccc2)c1: 0.000
O=C(OCc1ccccc1)c1cccc(Br)c1: 0.115